Conformers of COC(=O)c1ncc(/C=C/[C@@H]2CC[C@@H]3CNC[C@@H]3C2)s1, calculated (isolated molecules, atoms numbered as in the SMILES, hydrogens last, ±0.004 eV):

{"conformer": "1", "shape": "C1-O2-C3-O4 0°; O2-C3-C5-N6 -2°; C7-C8-C9-C10 180°; C9-C10-C11-C12 -121°; C10 on C11 equatorial; C15 on C14 axial; C17 on C18 equatorial", "relative_energy_ev": 0.000}
{"conformer": "2", "shape": "C1-O2-C3-O4 0°; O2-C3-C5-N6 0°; C7-C8-C9-C10 180°; C9-C10-C11-C12 120°; C10 on C11 equatorial; C15 on C14 axial; C17 on C18 equatorial", "relative_energy_ev": 0.016}
{"conformer": "3", "shape": "C1-O2-C3-O4 0°; O2-C3-C5-N6 180°; C7-C8-C9-C10 179°; C9-C10-C11-C12 -122°; C10 on C11 equatorial; C15 on C14 axial; C17 on C18 equatorial", "relative_energy_ev": 0.039}
{"conformer": "4", "shape": "C1-O2-C3-O4 0°; O2-C3-C5-N6 180°; C7-C8-C9-C10 179°; C9-C10-C11-C12 3°; C10 on C11 equatorial; C15 on C14 axial; C17 on C18 equatorial", "relative_energy_ev": 0.054}
{"conformer": "5", "shape": "C1-O2-C3-O4 0°; O2-C3-C5-N6 0°; C7-C8-C9-C10 27°; C9-C10-C11-C12 -116°; C10 on C11 equatorial; C15 on C14 axial; C17 on C18 equatorial", "relative_energy_ev": 0.065}